## Torsional profiles of C=C(O)CC (computed, gas phase, the rest relaxed at each angle, atoms numbered as in the SMILES, hydrogens last, machine-learned potential, ±0.4 kJ/mol)

C1-C2-C4-C5 angle (degrees)	relative energy (kJ/mol)
0	0.0
30	4.3
60	9.0
90	3.7
120	0.4
150	6.1
180	13.4
210	6.1
240	0.4
270	3.7
300	9.0
330	4.3